# Conformers of CCc1nnc(SC)o1, calculated (isolated molecules, atoms numbered as in the SMILES, hydrogens last, ±0.004 eV)

conformer: shape, ΔE (eV)
1: C1-C2-C3-N4 -116°; N5-C6-S7-C8 1°, 0.000
2: C1-C2-C3-N4 117°; N5-C6-S7-C8 173°, 0.115